Computed bonds broken and formed (isolated molecules, 298.15 K, bond dissociation enthalpies in kJ/mol, ±2 kJ/mol):

CC(=O)Nc1cncc(C=O)c1 + chlorine, ClCl → O=Cc1cncc(NC(=O)CCl)c1 + hydrogen chloride, Cl; broken C-H in CC(=O)Nc1cncc(C=O)c1 410, Cl-Cl in chlorine, ClCl 242; formed C-Cl in O=Cc1cncc(NC(=O)CCl)c1 331, H-Cl in hydrogen chloride, Cl 431; ΔH 652 - 762 = -110 kJ/mol